# Reaction thermochemistry, calculated (isolated molecules, 298.15 K, ±3 kJ/mol)

reaction	type	ΔH (kJ/mol)
COc1cncs1 + nitric acid (O[N+](=O)[O-]) -> COc1scnc1[N+](=O)[O-] + water (O)	nitration of the aromatic ring with nitric acid	-99.2
COc1cncs1 + chlorine (ClCl) -> ClCOc1cncs1 + hydrogen chloride (Cl)	chlorination of a saturated carbon	-120.7
COc1cncs1 + chlorine (ClCl) -> COc1scnc1Cl + hydrogen chloride (Cl)	chlorination of the aromatic ring	-109.1
COc1cncs1 + nitric acid (O[N+](=O)[O-]) -> COc1cnc([N+](=O)[O-])s1 + water (O)	nitration of the aromatic ring with nitric acid	-105.5
COc1cncs1 + chlorine (ClCl) -> COc1cnc(Cl)s1 + hydrogen chloride (Cl)	chlorination of the aromatic ring	-113.3
CC(C)N1CCCO1 + chlorine (ClCl) -> CC(C)N1CCC(Cl)O1 + hydrogen chloride (Cl)	chlorination of a saturated carbon	-141.3
CC(C)N1CCCO1 + methane (C) -> ethane (CC) + CCN1CCCO1	exchange of groups with methane	21.5
CC(C)N1CCCO1 + chlorine (ClCl) -> CC(C)N1OCCC1Cl + hydrogen chloride (Cl)	chlorination of a saturated carbon	-138.8
CC(=O)CC(C)(C)F + hydrogen ([H][H]) -> CC(O)CC(C)(C)F	hydrogenation of the C=O bond	-60.4
CC(=O)CC(C)(C)F + water (O) -> CC(O)(O)CC(C)(C)F	hydration of the carbonyl group	-20.6
CC(=O)CC(C)(C)F + methanol (CO) -> COC(C)(O)CC(C)(C)F	addition of methanol to the carbonyl group	-24.7
CC(=O)CC(C)(C)F + methane (C) -> CC(C)F + 2-butanone (CCC(C)=O)	exchange of groups with methane	25.8
CC(=O)CC(C)(C)F + chlorine (ClCl) -> CC(C)(F)CC(=O)CCl + hydrogen chloride (Cl)	chlorination of a saturated carbon	-102.9
CC(=O)CC(C)(C)F + hydroxylamine (NO) -> CC(CC(C)(C)F)=NO + water (O)	oxime formation	-47.1
CC(=O)CC(C)(C)F + methylamine (CN) -> CN=C(C)CC(C)(C)F + water (O)	imine formation with methylamine	-1.4
CC(=O)CC(C)(C)F + chlorine (ClCl) -> CC(=O)CC(C)(F)CCl + hydrogen chloride (Cl)	chlorination of a saturated carbon	-115.2
[O-][O+]=Cc1ccncc1 + chlorine (ClCl) -> [O-][O+]=Cc1ccncc1Cl + hydrogen chloride (Cl)	chlorination of the aromatic ring	-113.4
[O-][O+]=Cc1ccncc1 + nitric acid (O[N+](=O)[O-]) -> O=[N+]([O-])c1cc(C=[O+][O-])ccn1 + water (O)	nitration of the aromatic ring with nitric acid	-109.1
[O-][O+]=Cc1ccncc1 + nitric acid (O[N+](=O)[O-]) -> O=[N+]([O-])c1cnccc1C=[O+][O-] + water (O)	nitration of the aromatic ring with nitric acid	-93.5
[O-][O+]=Cc1ccncc1 + chlorine (ClCl) -> [O-][O+]=Cc1ccnc(Cl)c1 + hydrogen chloride (Cl)	chlorination of the aromatic ring	-122.2
[O-][O+]=Cc1ccncc1 + methane (C) -> C=[O+][O-] + Cc1ccncc1	exchange of groups with methane	43.8